## Effects of one substituent, computed (gas phase)

### Length of the C#C bond

substituent	molecule	length of the C#C bond (Å)
fluoromethyl	NC(=O)CC#CCF	1.206
H	C#CCC(N)=O	1.205
acetamido	CC(=O)NC#CCC(N)=O	1.204
ethyl	CCC#CCC(N)=O	1.208
allyl	C=CCC#CCC(N)=O	1.207
2-oxopropyl	CC(=O)CC#CCC(N)=O	1.205
carboxymethyl	NC(=O)CC#CCC(=O)O	1.205
carbamoyl	NC(=O)C#CCC(N)=O	1.207
2-hydroxyethyl	NC(=O)CC#CCCO	1.206
cyanomethyl	N#CCC#CCC(N)=O	1.205
4-methylphenyl	Cc1ccc(C#CCC(N)=O)cc1	1.210

### Length of the C-C bond

substituent	molecule	length of the C-C bond (Å)
fluoromethyl	CC(=C=O)CF	1.506
carbamoyl	CC(=C=O)C(N)=O	1.506
carboxy	CC(=C=O)C(=O)O	1.505
methoxy	COC(C)=C=O	1.493
H	CC=C=O	1.506
ethynyl	C#CC(C)=C=O	1.511
propynyl	CC#CC(C)=C=O	1.511
cyano	CC(=C=O)C#N	1.512
difluoromethyl	CC(=C=O)C(F)F	1.507
allyl	C=CCC(C)=C=O	1.505
cyanomethyl	CC(=C=O)CC#N	1.504
methylsulfonyl	CC(=C=O)S(C)(=O)=O	1.505

### Length of the C:C bond

substituent	molecule	length of the C:C bond (Å)
tert-butyl	COC(=O)c1csc(C(C)(C)C)n1	1.364
methoxycarbonyl	COC(=O)c1csc(C(=O)OC)n1	1.371
ethynyl	C#Cc1nc(C(=O)OC)cs1	1.368
carbamoyl	COC(=O)c1csc(C(N)=O)n1	1.370
chloro	COC(=O)c1csc(Cl)n1	1.364
methylsulfonyl	COC(=O)c1csc(S(C)(=O)=O)n1	1.370
dimethylamino	COC(=O)c1csc(N(C)C)n1	1.360
methyl	COC(=O)c1csc(C)n1	1.364
trifluoromethyl	COC(=O)c1csc(C(F)(F)F)n1	1.367
isopropyl	COC(=O)c1csc(C(C)C)n1	1.366
aminomethyl	COC(=O)c1csc(CN)n1	1.364
vinyl	C=Cc1nc(C(=O)OC)cs1	1.366